## Calculated conformers (isolated molecules, atoms numbered as in the SMILES, hydrogens last, from a machine-learned potential, ±0.1 kcal/mol)

### CSc1nc(OC(C)=O)cs1

conformer: shape | ΔE (kcal/mol)
1: C1-S2-C3-N4 -1°; N4-C5-O6-C7 177°; C5-O6-C7-C8 180° | 0.00
2: C1-S2-C3-N4 0°; N4-C5-O6-C7 -179°; C5-O6-C7-C8 -177° | 0.07
3: C1-S2-C3-N4 -4°; N4-C5-O6-C7 74°; C5-O6-C7-C8 -174° | 0.82

18
CSc1nc(OC(C)=O)cs1 conformer 1, 0.00 kcal/mol
C 1.949 0.697 -3.181
S 0.217 0.958 -3.590
C -0.488 0.594 -2.040
N 0.182 0.228 -0.986
C -0.678 0.027 0.058
O -0.036 -0.361 1.207
C -0.719 -0.554 2.366
C 0.233 -0.971 3.444
O -1.904 -0.414 2.487
C -2.002 0.231 -0.176
S -2.198 0.710 -1.818
H 2.115 -0.333 -2.881
H 2.501 0.920 -4.091
H 2.251 1.367 -2.383
H 0.652 -1.944 3.197
H -0.298 -1.025 4.387
H 1.055 -0.263 3.507
H -2.832 0.133 0.494

18
CSc1nc(OC(C)=O)cs1 conformer 2, 0.07 kcal/mol
C -3.573 -0.784 1.024
S -3.596 -0.598 -0.765
C -1.910 -0.244 -1.024
N -1.012 -0.173 -0.084
C 0.204 0.125 -0.633
O 1.203 0.208 0.304
C 2.478 0.516 -0.051
C 3.363 0.473 1.157
O 2.831 0.761 -1.170
C 0.257 0.284 -1.983
S -1.323 0.046 -2.623
H -3.258 0.142 1.494
H -4.595 -1.023 1.307
H -2.904 -1.589 1.310
H 2.856 0.891 2.021
H 4.280 1.011 0.946
H 3.600 -0.567 1.376
H 1.097 0.521 -2.605

18
CSc1nc(OC(C)=O)cs1 conformer 3, 0.82 kcal/mol
C 3.184 -1.320 0.103
S 2.590 -1.878 -1.501
C 0.952 -1.299 -1.393
N 0.433 -0.719 -0.349
C -0.864 -0.388 -0.614
O -1.610 0.189 0.384
C -1.316 1.502 0.657
C -2.094 1.961 1.849
O -0.549 2.148 0.008
C -1.358 -0.710 -1.833
S -0.120 -1.478 -2.744
H 4.233 -1.604 0.143
H 3.079 -0.243 0.185
H 2.631 -1.807 0.900
H -1.945 3.025 1.988
H -3.149 1.737 1.713
H -1.751 1.418 2.728
H -2.344 -0.534 -2.224

### CC(=O)Oc1cnc([N+](=O)[O-])cn1

1: C1-C2-O4-C5 180°; C2-O4-C5-C6 -56°; N7-C8-N9-O10 -2° | 0.00
2: C1-C2-O4-C5 33°; C2-O4-C5-C6 -153°; N7-C8-N9-O10 -4° | 3.45

18
CC(=O)Oc1cnc([N+](=O)[O-])cn1 conformer 1, 0.00 kcal/mol
C -1.632 -3.388 -0.281
C -1.436 -1.920 -0.092
O -2.277 -1.098 0.119
O -0.096 -1.614 -0.183
C 0.269 -0.301 -0.038
C -0.272 0.699 -0.856
N 0.148 1.949 -0.751
C 1.079 2.170 0.157
N 1.558 3.564 0.283
O 1.102 4.395 -0.474
O 2.392 3.766 1.157
C 1.622 1.191 0.970
N 1.199 -0.072 0.861
H -1.065 -3.930 0.472
H -2.687 -3.622 -0.202
H -1.251 -3.682 -1.257
H -1.037 0.479 -1.585
H 2.384 1.416 1.698

18
CC(=O)Oc1cnc([N+](=O)[O-])cn1 conformer 2, 3.45 kcal/mol
C 2.057 -1.957 -0.127
C 2.317 -0.981 -1.235
O 3.335 -0.874 -1.837
O 1.237 -0.199 -1.667
C 0.269 0.209 -0.822
C -1.000 0.446 -1.377
N -1.987 0.905 -0.630
C -1.701 1.113 0.643
N -2.796 1.625 1.492
O -3.853 1.893 0.960
O -2.538 1.742 2.684
C -0.460 0.886 1.205
N 0.546 0.432 0.447
H 2.721 -2.802 -0.278
H 1.022 -2.286 -0.106
H 2.285 -1.485 0.825
H -1.187 0.260 -2.425
H -0.267 1.074 2.249

### C[C@H](OC(F)(F)F)c1cnccc1N

1: C1-C2-O3-C4 145°; C2-O3-C4-F5 56°; C1-C2-C8-C9 -108°; C12-C13-N14-H22 -152°; hydrogen bond N14-H···O3 2.14 Å | 0.00
2: C1-C2-O3-C4 151°; C2-O3-C4-F5 -62°; C1-C2-C8-C9 -107°; C12-C13-N14-H22 -153°; hydrogen bond N14-H···O3 2.15 Å | 0.02
3: C1-C2-O3-C4 108°; C2-O3-C4-F5 -58°; C1-C2-C8-C9 -107°; C12-C13-N14-H22 -151°; hydrogen bond N14-H···O3 2.12 Å | 0.36
4: C1-C2-O3-C4 90°; C2-O3-C4-F5 -175°; C1-C2-C8-C9 14°; C12-C13-N14-H22 152° | 1.57

### CC(=O)C/C=C\COc1ccccc1

1: C1-C2-C4-C5 -83°; C2-C4-C5-C6 -74°; C5-C6-C7-O8 -143°; C6-C7-O8-C9 -180°; C7-O8-C9-C10 0° | 0.00
2: C1-C2-C4-C5 87°; C2-C4-C5-C6 -113°; C5-C6-C7-O8 84°; C6-C7-O8-C9 -176°; C7-O8-C9-C10 177° | 0.00
3: C1-C2-C4-C5 -85°; C2-C4-C5-C6 106°; C5-C6-C7-O8 -99°; C6-C7-O8-C9 179°; C7-O8-C9-C10 1° | 0.03
4: C1-C2-C4-C5 -179°; C2-C4-C5-C6 -163°; C5-C6-C7-O8 -14°; C6-C7-O8-C9 -77°; C7-O8-C9-C10 -176° | 0.29

### C=C[C@@H]1CC[C@@H](CF)CC1

1: C1-C2-C3-C4 -119°; C5-C6-C7-F8 -177°; C2 on C3 equatorial; C7 on C6 equatorial | 0.00
2: C1-C2-C3-C4 4°; C5-C6-C7-F8 -177°; C2 on C3 equatorial; C7 on C6 equatorial | 0.37
3: C1-C2-C3-C4 -11°; C5-C6-C7-F8 -177°; C2 on C3 axial; C7 on C6 axial | 3.40
4: C1-C2-C3-C4 -118°; C5-C6-C7-F8 -176°; C2 on C3 axial; C7 on C6 axial | 3.40
5: C1-C2-C3-C4 -119°; C5-C6-C7-F8 64°; C2 on C3 axial; C7 on C6 axial | 4.45

### COC(=O)c1ccc2c(n1)N([P@](CBr)CC(=O)O)C2

1: C1-O2-C3-O4 1°; O2-C3-C5-C6 179°; C9-N11-P12-C13 50°; N11-P12-C13-Br14 69°; N11-P12-C15-C16 106°; hydrogen bond O18-H···N10 1.84 Å | 0.00
2: C1-O2-C3-O4 -1°; O2-C3-C5-C6 -175°; C9-N11-P12-C13 73°; N11-P12-C13-Br14 -45°; N11-P12-C15-C16 -74°; hydrogen bond O18-H···N10 1.85 Å | 2.12
3: C1-O2-C3-O4 0°; O2-C3-C5-C6 -3°; C9-N11-P12-C13 32°; N11-P12-C13-Br14 67°; N11-P12-C15-C16 177° | 2.21
4: C1-O2-C3-O4 0°; O2-C3-C5-C6 180°; C9-N11-P12-C13 -110°; N11-P12-C13-Br14 68°; N11-P12-C15-C16 64° | 3.87
5: C1-O2-C3-O4 -1°; O2-C3-C5-C6 1°; C9-N11-P12-C13 65°; N11-P12-C13-Br14 -51°; N11-P12-C15-C16 177° | 4.82